Distorted molecules, computed positions (Å) and forces (kJ/mol/Å, ±0.9). Atoms in the order of the SMILES, hydrogens last

N#CCC(=O)C[C@H](O)C(F)F

Energy above the relaxed shape: 516.5 kJ/mol

atom  x (Å)   y (Å)   z (Å)   Fx (kJ/mol/Å)  Fy (kJ/mol/Å)  Fz (kJ/mol/Å)
N1    0.697   2.631   2.727   -41.8          -386.6         -124.1
C2    0.561   1.487   2.387   102.3          681.6          196.6
C3    0.308   0.196   2.031   380.5          -629.3         51.0
C4    -0.616  -0.154  0.894   469.2          300.2          593.7
O5    -1.357  -0.953  1.241   -590.5         -569.2         -91.8
C6    -0.450  0.739   -0.072  62.7           320.6          -1084.1
C7    -0.411  -0.130  -1.622  -355.1         -377.0         660.4
O8    -1.620  -1.029  -1.707  138.3          39.5           486.3
C9    0.790   -0.906  -1.758  346.4          35.5           -168.9
F10   1.933   -0.009  -1.975  -166.6         -80.2          60.8
F11   1.028   -1.474  -0.567  57.4           -125.9         -49.9
H12   -0.052  -0.465  2.864   43.9           97.9           -37.2
H13   1.453   -0.483  1.705   -293.8         221.1          86.1
H14   0.465   1.363   -0.242  -48.5          -84.3          130.3
H15   -1.263  1.429   -0.311  -31.1          -37.7          44.4
H16   -0.424  0.509   -2.315  -71.5          498.2          -519.8
H17   -1.792  -1.303  -0.535  57.4           92.0           -467.1
H18   0.894   -1.494  -2.758  -59.1          3.6            233.2

C#CC[C@H]1C(=O)NC(=O)[C@@H]1CC(C)=O

Energy above the relaxed shape: 908.9 kJ/mol

atom  x (Å)   y (Å)   z (Å)   Fx (kJ/mol/Å)  Fy (kJ/mol/Å)  Fz (kJ/mol/Å)
C1    0.413   -0.585  -3.331  1513.6         67.0           -1048.8
C2    -0.560  -0.719  -2.851  -1471.8        -113.1         1026.3
C3    -1.661  -0.641  -1.813  38.1           52.2           -92.2
C4    -1.213  -0.018  -0.259  -422.3         576.2          -1139.5
C5    -2.490  -0.109  0.329   -288.4         279.0          617.9
O6    -3.588  0.494   0.153   302.1          -242.1         -48.6
N7    -2.032  -0.543  1.621   -303.7         -191.3         281.4
C8    -0.639  -1.073  1.725   -746.1         706.4          -1101.0
O9    -0.191  -1.260  2.698   595.2          -350.9         1041.7
C10   -0.181  -0.593  0.260   712.6          -1123.3        658.1
C11   1.270   -0.238  0.339   217.7          -6.4           247.0
C12   1.469   1.172   1.335   -680.5         -613.0         -515.1
C13   2.706   1.561   1.201   942.9          517.3          -177.1
O14   0.444   1.751   1.451   -138.3         177.5          189.0
H15   1.088   -0.754  -4.222  -67.4          69.7           196.4
H16   -2.023  -1.770  -1.607  7.2            276.4          -53.1
H17   -2.347  0.226   -2.262  47.0           -251.4         121.6
H18   -0.889  1.057   -0.481  -116.9         -94.1          18.8
H19   -2.652  -0.616  2.566   159.5          16.9           -321.6
H20   -0.277  -1.825  0.037   75.3           220.5          -65.1
H21   1.674   0.028   -0.631  15.0           15.5           -7.2
H22   2.059   -1.046  0.840   -248.2         146.7          -142.7
H23   3.159   1.664   0.056   -173.9         -71.7          246.0
H24   3.467   0.919   1.656   -20.1          31.4           25.6
H25   2.767   2.650   1.484   51.5           -95.4          42.4

OCCSCCl

Energy above the relaxed shape: 19.1 kJ/mol

atom  x (Å)   y (Å)   z (Å)   Fx (kJ/mol/Å)  Fy (kJ/mol/Å)  Fz (kJ/mol/Å)
O1    -0.152  -0.451  2.061   -6.8           13.1           200.4
C2    -0.303  0.616   1.224   69.9           98.4           -67.7
C3    0.887   0.739   0.256   -35.2          59.8           -11.4
S4    1.239   -0.723  -0.767  -5.2           25.6           71.3
C5    -0.236  -0.817  -1.715  -46.7          144.2          -198.2
Cl6   -1.697  -1.611  -1.063  11.2           -12.2          28.4
H7    -0.111  -1.247  1.576   3.1            -121.7         -91.5
H8    -1.234  0.575   0.667   -21.8          5.6            -13.5
H9    -0.307  1.522   1.858   -7.3           -34.0          -32.6
H10   0.732   1.636   -0.363  6.1            -37.3          -15.4
H11   1.801   0.921   0.813   11.9           -16.2          16.2
H12   -0.566  0.231   -2.041  43.9           -139.5         56.4
H13   0.031   -1.351  -2.647  -23.3          14.2           58.0

O=C(CC(F)F)OCCl

Energy above the relaxed shape: 11.6 kJ/mol

atom  x (Å)   y (Å)   z (Å)   Fx (kJ/mol/Å)  Fy (kJ/mol/Å)  Fz (kJ/mol/Å)
O1    0.002   1.327   0.529   -13.5          15.5           14.8
C2    -0.173  0.211   0.139   -116.9         31.8           -61.6
C3    0.813   -0.866  0.145   150.3          9.9            87.8
C4    2.225   -0.295  0.069   -44.1          49.0           35.6
F5    3.106   -1.281  0.231   62.0           -91.2          -7.7
F6    2.459   0.269   -1.142  -18.8          -7.2           -9.2
O7    -1.347  -0.238  -0.430  -15.9          104.5          57.6
C8    -2.417  0.717   -0.370  -14.1          -107.5         -31.9
Cl9   -3.230  0.674   1.229   29.1           6.7            -47.2
H10   0.735   -1.416  1.091   -4.6           6.2            -16.8
H11   0.664   -1.540  -0.655  -18.7          -69.5          -77.0
H12   2.450   0.446   0.831   -28.1          18.6           -2.7
H13   -2.070  1.720   -0.567  9.7            8.6            15.7
H14   -3.134  0.364   -1.123  23.7           24.8           42.4